**Geometry and vibrations of COB(O)[C@H]1CC[C@H](S(C)(=O)=O)[C@](S)(Sc2nncn2B(O)O)C1, C10H19B2N3O6S3, calculated (isolated molecules, Å, at the energy minimum)**

Vibrational wavenumbers, cm⁻¹: 16, 23, 40, 60, 64, 80, 92, 96, 112, 121, 128, 137, 145, 168, 179, 189, 210, 228, 238, 240, 255, 263, 270, 291, 301, 319, 344, 356, 370, 382, 405, 417, 452, 462, 494, 514, 518, 532, 544, 555, 576, 593, 625, 634, 663, 667, 693, 710, 717, 780, 793, 842, 876, 887, 895, 920, 958, 968, 971, 974, 985, 992, 1006, 1031, 1034, 1039, 1067, 1092, 1103, 1112, 1135, 1137, 1154, 1182, 1187, 1201, 1210, 1213, 1255, 1272, 1294, 1308, 1317, 1323, 1334, 1352, 1358, 1361, 1377, 1381, 1394, 1406, 1418, 1444, 1459, 1467, 1477, 1494, 1501, 1502, 1510, 1517, 1522, 1525, 2682, 3001, 3018, 3021, 3028, 3035, 3046, 3064, 3089, 3090, 3096, 3098, 3150, 3166, 3190, 3283, 3713, 3872, 3874
Zero-point energy: 204.9 kcal/mol
Entropy at 298.15 K (vibrations below 60 cm^-1 counted as 60): 707.8 J/(mol K)
Rotational constants (GHz): 0.242, 0.167, 0.112

43
C10H19B2N3O6S3
H -3.8541 -3.2902 -2.8031
H 0.9639 -1.6402 3.0317
H 3.0369 5.1283 -2.1054
C -0.4948 -1.0626 -0.5575
B 1.8778 3.7088 -1.5165
H -4.8926 -2.6916 -1.5049
H -1.0085 -0.5529 -1.3734
N -1.2691 2.6822 -2.9965
H -3.9906 -4.2165 -1.3036
H -1.8795 -0.4206 0.9380
C 2.3511 1.0684 3.0293
S 0.1359 1.4887 0.3869
H -4.3264 -3.1591 0.7076
O 2.7563 3.2730 -0.6059
C 0.4101 -1.1507 2.2287
H -0.0896 -1.9965 -0.9589
S 2.8564 -0.0086 1.7215
N 0.5578 3.1129 -1.8149
C 0.7050 -0.1964 -0.1363
H 3.2795 1.5450 3.3388
H 1.6526 1.8100 2.6542
C -0.7326 -2.0324 1.7412
S 1.8746 -0.1121 -1.5379
C -3.9586 -3.2105 -1.7262
N -1.3183 1.9292 -1.8400
H 0.9250 -0.3174 -2.4615
O 3.6669 -1.0351 2.3072
H 0.1654 4.0788 -3.6900
H -0.0062 -0.2223 2.6263
O -2.8429 -2.4848 -1.2386
O -3.5791 -2.6625 1.0434
H 1.8248 -1.7818 0.7369
H 2.6396 2.4039 -0.1983
B -2.7036 -2.2238 0.0889
H -0.3289 -2.9996 1.4244
H 1.9357 0.4895 3.8474
O 3.4091 0.8234 0.6820
H -1.4211 -2.2279 2.5624
C 1.3825 -0.8432 1.0854
O 2.1517 4.8023 -2.2773
C -1.4683 -1.3705 0.5734
C -0.2277 2.1890 -1.1626
C -0.1658 3.3765 -2.9463